## Calculated electron affinities of radicals (isolated molecules, 298.15 K, ±0.5 kcal/mol)

| radical | anion | electron affinity (kcal/mol) |
| --- | --- | --- |
| [NH]C=CC=C=O | [NH-]C=CC=C=O | 27.0 |
| CC(C)CNC(=O)[CH]C1CC1 | CC(C)CNC(=O)[CH-]C1CC1 | 33.6 |
| C=CCC=C[CH]S(C)=O | C=CCC=C[CH-]S(C)=O | 38.9 |
| [CH2]C(=O)NCCC(C)SC | [CH2-]C(=O)NCCC(C)SC | 39.2 |
| C=CC[N]c1cccc(N(C)C)c1 | C=CC[N-]c1cccc(N(C)C)c1 | 39.6 |
| [CH2]S(=O)CC=CCC=C | C=CCC=CCS([CH2-])=O | 43.2 |
| CC(C)C[N]C(=O)CC1CC1 | CC(C)C[N-]C(=O)CC1CC1 | 63.1 |
| CSC(C)CC[N]C(C)=O | CSC(C)CC[N-]C(C)=O | 66.3 |
| [O]CC(CO)[N+](=O)[O-] | O=[N+]([O-])C(C[O-])CO | 74.6 |
| C=CC(Br)(C(=O)C=O)C(C)(C)C1=NN=C(C)[N]1 | C=CC(Br)(C(=O)C=O)C(C)(C)c1nnc(C)[n-]1 | 89.2 |